Computed tautomers (isolated molecules, 298.15 K, machine-learned potential, ±3 kJ/mol):

tautomer A,tautomer B,ΔH (A to B) (kJ/mol),ΔG (A to B) (kJ/mol)
O=C(NCc1ccccc1)OCCO,OCCOC(O)=NCc1ccccc1,78.8,79.8